Electron affinities of radicals, computed (gas phase, 298.15 K, from a machine-learned potential, ±0.02 eV)

radical,anion,electron affinity (eV)
O=CN(C[SiH3])C[CH]C(=O)O,O=CN(C[SiH3])C[CH-]C(=O)O,2.655
O=CN(C[S])CCCl,O=CN(C[S-])CCCl,2.858
O=CN(C[S])CBr,O=CN(C[S-])CBr,2.881
O=CN(C[S])CC(F)(F)F,O=CN(C[S-])CC(F)(F)F,2.919
O=CN(C[S])Cc1ccc(C(F)(F)F)cc1,O=CN(C[S-])Cc1ccc(C(F)(F)F)cc1,2.956
O=CN(C[S])CB(O)O,O=CN(C[S-])CB(O)O,3.080
[O]B(O)CN(C=O)CS,O=CN(CS)CB([O-])O,3.685
[O]C(=O)CCN(C=O)C[SiH3],O=CN(C[SiH3])CCC(=O)[O-],3.895